Calculated positions (Å), a relaxed molecule. Atoms in the order of the SMILES, hydrogens last

Positions:
C1 -4.201 -0.287 -0.600
C2 -2.961 0.067 -0.935
C3 -2.056 0.897 -0.071
C4 -0.833 0.136 0.340
C5 0.419 0.471 -0.003
C6 1.588 -0.286 0.402
C7 2.841 0.031 0.048
C8 4.024 -0.764 0.462
Cl9 5.131 0.225 1.479
H10 -4.638 0.028 0.340
H11 -4.809 -0.896 -1.253
H12 -2.546 -0.269 -1.879
H13 -2.610 1.215 0.816
H14 -1.752 1.799 -0.608
H15 -0.994 -0.754 0.940
H16 0.588 1.354 -0.610
H17 1.419 -1.159 1.025
H18 3.029 0.906 -0.564
H19 3.738 -1.626 1.056
H20 4.622 -1.086 -0.386

SMILES: C=CC/C=C/C=C/CCl